**Computed vibrations (gas phase, harmonic)**

**CCNc1cc(CO)nnc1NC(=O)[C@H]1[C@@H](CCO)CO[C@H]1Br, C14H21BrN4O4**

Vibrational wavenumbers, cm⁻¹: 18, 20, 29, 59, 65, 73, 87, 94, 106, 124, 128, 134, 142, 152, 177, 198, 225, 247, 256, 276, 277, 296, 316, 325, 343, 363, 386, 446, 446, 472, 505, 532, 535, 588, 595, 606, 643, 659, 676, 720, 756, 763, 772, 786, 814, 828, 865, 879, 885, 889, 936, 940, 941, 967, 983, 989, 1024, 1039, 1069, 1076, 1085, 1097, 1117, 1135, 1152, 1155, 1167, 1186, 1198, 1206, 1213, 1215, 1248, 1254, 1276, 1280, 1303, 1309, 1318, 1327, 1331, 1342, 1375, 1382, 1386, 1394, 1400, 1410, 1419, 1424, 1452, 1456, 1474, 1494, 1502, 1507, 1510, 1522, 1530, 1535, 1539, 1584, 1609, 1638, 1702, 2993, 3013, 3029, 3044, 3046, 3052, 3058, 3062, 3064, 3069, 3084, 3109, 3109, 3123, 3136, 3146, 3220, 3497, 3520, 3704, 3839
Zero-point energy: 9.833 eV
Entropy at 298.15 K (vibrations below 60 cm^-1 counted as 60): 677.3 J/(mol K)
Rotational constants (GHz): 0.259, 0.130, 0.123

**CCNc1cc(CO)nnc1NC(=O)[C@H]1[C@@H](CCO)CO[C@@H]1Br, C14H21BrN4O4**

Vibrational wavenumbers, cm⁻¹: 17, 22, 42, 51, 59, 62, 72, 90, 97, 116, 121, 129, 140, 148, 164, 187, 213, 237, 242, 274, 283, 297, 307, 324, 336, 368, 397, 423, 441, 444, 478, 488, 511, 557, 611, 638, 644, 673, 689, 735, 743, 766, 778, 799, 804, 827, 863, 867, 873, 879, 940, 941, 955, 966, 996, 1013, 1029, 1038, 1051, 1098, 1102, 1110, 1116, 1124, 1157, 1160, 1169, 1187, 1212, 1220, 1223, 1237, 1238, 1261, 1269, 1273, 1285, 1298, 1309, 1316, 1321, 1330, 1347, 1362, 1371, 1385, 1398, 1414, 1424, 1441, 1458, 1466, 1483, 1488, 1503, 1510, 1516, 1520, 1529, 1530, 1544, 1570, 1614, 1641, 1730, 2990, 3007, 3009, 3034, 3036, 3046, 3057, 3058, 3066, 3091, 3094, 3124, 3136, 3140, 3153, 3156, 3205, 3460, 3517, 3691, 3860
Zero-point energy: 9.823 eV
Entropy at 298.15 K (vibrations below 60 cm^-1 counted as 60): 688.5 J/(mol K)
Rotational constants (GHz): 0.281, 0.108, 0.093

**CCNc1cc(F)ccc1C(C)=O, C10H12FNO**

Vibrational wavenumbers, cm⁻¹: 50, 84, 85, 104, 181, 188, 216, 233, 257, 294, 348, 361, 412, 448, 473, 542, 565, 584, 597, 649, 664, 710, 742, 745, 798, 814, 849, 918, 960, 962, 1011, 1048, 1070, 1098, 1122, 1145, 1182, 1221, 1268, 1284, 1334, 1336, 1369, 1393, 1402, 1417, 1452, 1481, 1492, 1496, 1502, 1515, 1530, 1576, 1633, 1666, 1696, 3043, 3044, 3050, 3098, 3123, 3123, 3130, 3164, 3212, 3231, 3233, 3514
Zero-point energy: 5.550 eV
Entropy at 298.15 K (vibrations below 60 cm^-1 counted as 60): 460.2 J/(mol K)
Rotational constants (GHz): 0.852, 0.730, 0.409

**CCNc1ccc(C#Cc2nnccc2OC)c(P(C)C)c1, C17H20N3OP**

Vibrational wavenumbers, cm⁻¹: 14, 25, 30, 58, 78, 85, 86, 99, 105, 117, 123, 177, 186, 189, 216, 235, 242, 255, 264, 269, 274, 281, 300, 336, 346, 389, 400, 418, 438, 470, 480, 504, 548, 558, 600, 604, 611, 616, 680, 701, 709, 725, 740, 786, 808, 827, 830, 832, 844, 869, 875, 891, 911, 923, 962, 968, 969, 971, 1049, 1076, 1084, 1094, 1136, 1157, 1167, 1180, 1182, 1188, 1208, 1225, 1271, 1290, 1305, 1310, 1312, 1326, 1335, 1340, 1388, 1399, 1422, 1434, 1462, 1465, 1468, 1478, 1484, 1488, 1501, 1506, 1507, 1512, 1516, 1530, 1537, 1588, 1606, 1622, 1646, 2272, 2987, 3024, 3028, 3029, 3041, 3053, 3102, 3110, 3111, 3117, 3123, 3134, 3146, 3165, 3174, 3191, 3200, 3220, 3224, 3601
Zero-point energy: 9.217 eV
Entropy at 298.15 K (vibrations below 60 cm^-1 counted as 60): 662.8 J/(mol K)
Rotational constants (GHz): 0.590, 0.116, 0.099

**CCNc1ccc(OC(F)(F)F)c2c1[C@H](CCO)C2, C13H16F3NO2**

Vibrational wavenumbers, cm⁻¹: 10, 44, 54, 81, 86, 98, 105, 121, 144, 163, 218, 220, 245, 276, 282, 306, 333, 371, 389, 395, 450, 490, 500, 520, 554, 567, 594, 620, 628, 645, 705, 715, 736, 743, 787, 816, 820, 845, 872, 918, 925, 946, 955, 978, 986, 1036, 1080, 1092, 1102, 1117, 1149, 1160, 1171, 1184, 1198, 1204, 1208, 1237, 1250, 1256, 1282, 1285, 1304, 1309, 1328, 1339, 1369, 1383, 1396, 1407, 1422, 1441, 1467, 1478, 1481, 1495, 1507, 1510, 1511, 1531, 1538, 1643, 1668, 2972, 2995, 3019, 3032, 3040, 3074, 3076, 3076, 3086, 3117, 3132, 3136, 3198, 3212, 3528, 3617
Zero-point energy: 7.632 eV
Entropy at 298.15 K (vibrations below 60 cm^-1 counted as 60): 571.3 J/(mol K)
Rotational constants (GHz): 0.689, 0.211, 0.173